**Conformers (computed, isolated molecules, atoms numbered as in the SMILES, hydrogens last, machine-learned potential, ±0.004 eV)**

COC(=O)[C@H]([SiH3])c1ccccc1:

conformer: shape, ΔE (eV)
- 1: C1-O2-C3-O4 -1°; O2-C3-C5-Si6 -100°; C3-C5-C7-C8 47°, 0.000
- 2: C1-O2-C3-O4 -180°; O2-C3-C5-Si6 -163°; C3-C5-C7-C8 -145°, 0.296

CC(=O)N[C@H]1CCN(F)C1:

- 1: C1-C2-N4-C5 -175°; C2-N4-C5-C6 92°, 0.000
- 2: C1-C2-N4-C5 178°; C2-N4-C5-C6 -55°, 0.007
- 3: C1-C2-N4-C5 172°; C2-N4-C5-C6 156°, 0.008
- 4: C1-C2-N4-C5 -172°; C2-N4-C5-C6 178°, 0.076
- 5: C1-C2-N4-C5 -173°; C2-N4-C5-C6 79°, 0.099

C1C[C@H]2C[C@@H]2CS1:

- 1: C4 on C3 equatorial; C4 on C5 equatorial, 0.000
- 2: differs in other angles, 0.060

C[Si](C)(C)c1nc(NNCCO)nc2c1[C@H]1CNCC[C@@H]21:

- 1: C1-Si2-C5-N6 -39°; N6-C7-N8-N9 -8°; C7-N8-N9-C10 -97°; N8-N9-C10-C11 74°; N9-C10-C11-O12 54°; hydrogen bond O12-H···N6 2.00 Å, 0.000
- 2: C1-Si2-C5-N6 -61°; N6-C7-N8-N9 -15°; C7-N8-N9-C10 92°; N8-N9-C10-C11 79°; N9-C10-C11-O12 57°, 0.006
- 3: C1-Si2-C5-N6 -176°; N6-C7-N8-N9 -14°; C7-N8-N9-C10 82°; N8-N9-C10-C11 -140°; N9-C10-C11-O12 61°; hydrogen bond O12-H···N6 1.96 Å, 0.020
- 4: C1-Si2-C5-N6 -159°; N6-C7-N8-N9 -164°; C7-N8-N9-C10 -92°; N8-N9-C10-C11 -78°; N9-C10-C11-O12 -57°, 0.056
- 5: C1-Si2-C5-N6 174°; N6-C7-N8-N9 167°; C7-N8-N9-C10 -96°; N8-N9-C10-C11 74°; N9-C10-C11-O12 57°; hydrogen bond O12-H···N13 2.08 Å, 0.093

O/N=C/[C@H]1CCCC[C@@H]2OC[C@H]12:

- 1: H13-O1-N2-C3 180°; N2-C3-C4-C5 -123°, 0.000
- 2: H13-O1-N2-C3 -179°; N2-C3-C4-C5 -3°, 0.050
- 3: H13-O1-N2-C3 -180°; N2-C3-C4-C5 -124°, 0.109
- 4: H13-O1-N2-C3 180°; N2-C3-C4-C5 127°, 0.128
- 5: H13-O1-N2-C3 180°; N2-C3-C4-C5 -126°, 0.129

O/N=C/[C@H]1CCCC[C@@H]2OC[C@@H]12:

- 1: H13-O1-N2-C3 -180°; N2-C3-C4-C5 117°, 0.000
- 2: H13-O1-N2-C3 -180°; N2-C3-C4-C5 -12°, 0.025
- 3: H13-O1-N2-C3 179°; N2-C3-C4-C5 128°, 0.063
- 4: H13-O1-N2-C3 -180°; N2-C3-C4-C5 1°, 0.064